## Electron affinities of radicals, calculated (gas phase, 298.15 K, ±2 kJ/mol)

radical	anion	electron affinity (kJ/mol)
COC1CC(=O)N([NH])C1	COC1CC(=O)N([NH-])C1	104
COC1CC(=O)N([O])C1	COC1CC(=O)N([O-])C1	167
COC1[CH]C(=O)N(N)C1	COC1[CH-]C(=O)N(N)C1	193
[CH2]C(=O)NN1CC(OC)CC1=O	[CH2-]C(=O)NN1CC(OC)CC1=O	197
COC1[CH]C(=O)N(O)C1	COC1[CH-]C(=O)N(O)C1	226
COC1[CH]C(=O)N(NC(C)=O)C1	COC1[CH-]C(=O)N(NC(C)=O)C1	238
COC1CC(=O)N([N]C(C)=O)C1	COC1CC(=O)N([N-]C(C)=O)C1	259